Geometry (computed, isolated molecules, Å, at the energy minimum)

**O=C1NC(=O)[C@H](CCO)[C@@H]1Oc1ccccc1, C12H13NO4**

30
O=C1NC(=O)[C@H](CCO)[C@@H]1Oc1ccccc1 C12H13NO4
C 1.8031 -0.6549 -3.3315
C 0.0695 1.0923 1.7966
C 1.1473 -1.0400 1.3525
H -1.0178 0.5619 -4.7505
N 1.2391 -0.7367 2.6975
H -1.6755 0.6981 -2.3610
C 1.4334 -0.5965 -1.9897
O -0.2854 -0.0093 -0.3659
O -1.6797 -1.2702 1.6962
H 0.4611 2.1068 1.7401
H 1.5291 0.7253 0.2349
H 1.5706 -1.4010 3.3787
C 0.9313 -0.2399 -4.3293
C -1.4611 1.1756 1.8582
H 2.0898 -0.9800 -1.2233
C 0.6496 0.2325 0.6588
H -1.7267 1.9791 2.5460
H 2.7766 -1.0458 -3.5910
C 0.1797 -0.0977 -1.6608
O 1.4647 -2.0790 0.8385
C 0.6238 0.4482 3.0580
H -1.6899 -1.1263 0.7454
C -0.7062 0.3175 -2.6498
H -1.8233 1.4570 0.8698
H -3.2294 0.0142 2.2129
O 0.5316 0.8660 4.1839
C -2.1487 -0.0959 2.3367
H -1.9536 -0.2454 3.3979
H 1.2259 -0.2959 -5.3669
C -0.3286 0.2401 -3.9827

Rotational constants (GHz): 1.013, 0.296, 0.265

**CSC/C=C/CC#N, C6H9NS**

17
CSC/C=C/CC#N C6H9NS
H 1.0411 -2.4196 0.6955
C -0.2658 -0.8218 0.1415
N -3.6641 0.0768 0.6758
C -0.5946 -0.1665 -0.9705
S 1.9399 -0.5388 1.7584
H -2.3597 -0.0085 -2.1746
C 1.0960 -1.3753 0.3891
H 1.7162 -1.3144 -0.5057
H 1.1577 1.5323 0.7989
H 2.7340 1.0444 0.1251
H -0.9936 -0.9445 0.9362
H -1.8528 1.5007 -1.4524
C 2.1264 1.0935 1.0270
C -1.9445 0.4294 -1.2653
H 0.1413 -0.0371 -1.7562
H 2.6332 1.7122 1.7632
C -2.9108 0.2369 -0.1859

Rotational constants (GHz): 3.330, 0.736, 0.716

**C=CCC(=O)CCC(=O)C(C)C, C10H16O2**

28
C=CCC(=O)CCC(=O)C(C)C C10H16O2
H -2.3397 0.7657 -3.1896
C 1.6511 -0.6727 0.1800
O -0.5870 -1.4195 0.5077
H 0.8065 -2.8321 4.5488
O 0.3061 1.6917 -0.1068
C -0.4358 -1.6791 3.2950
H 2.0901 0.0245 -1.8206
C -0.4414 1.3801 -2.3561
C -0.2022 -2.5568 4.2681
C 0.4554 -1.0741 1.0187
C -1.7606 0.6027 -2.2818
H 0.6672 -0.9949 -1.7153
H -1.4529 -1.4297 3.0225
C 0.6416 -0.9987 2.5176
H 1.6280 -1.3878 2.7795
C -0.6890 2.8760 -2.4570
H 0.2451 3.4317 -2.5257
H 2.2030 0.1097 0.6997
H -1.2211 3.2261 -1.5747
H -1.0121 -3.0227 4.8097
H -2.3454 0.9513 -1.4310
H -1.5987 -0.4671 -2.1588
C 1.2238 -0.2138 -1.1978
H 2.3086 -1.5435 0.1141
H -1.2894 3.0990 -3.3381
H 0.6674 0.0743 2.7420
H 0.1179 1.0295 -3.2280
C 0.3633 1.0305 -1.1223

Rotational constants (GHz): 2.044, 0.413, 0.399

**CN(C)[C@@H](Cl)Cc1ccc(C#N)cc1, C11H13ClN2**

27
CN(C)[C@@H](Cl)Cc1ccc(C#N)cc1 C11H13ClN2
H -1.8799 1.7067 -2.6886
C -0.3723 1.0643 -0.7079
Cl 1.3208 1.0893 -1.5251
H 0.4840 3.7028 -0.6135
C -0.7129 -1.8183 0.7136
C 1.3506 -4.8871 1.0720
H 2.9790 -2.7890 1.2785
H -1.1674 4.2656 -0.2837
H 0.5951 1.2614 1.2018
N 1.6511 -6.0035 1.1388
C 0.9769 -3.5051 0.9900
C -1.4123 2.5772 -2.2326
C 1.9473 -2.5113 1.1206
H 2.3314 -0.4060 1.1306
C 1.5783 -1.1763 1.0427
H -0.8814 0.2905 -1.2761
H -2.1216 3.4018 -2.2475
C 0.2481 -0.8145 0.8395
H -1.1048 0.7844 1.2545
H -1.1057 -3.9316 0.6895
C -0.3591 -3.1571 0.7846
C -0.4842 3.4256 -0.1818
N -1.0665 2.2754 -0.8536
H -0.5325 2.8518 -2.8245
C -0.1570 0.6288 0.7349
H -0.3541 3.2235 0.8778
H -1.7509 -1.5494 0.5655

Rotational constants (GHz): 1.678, 0.261, 0.252

**NC(=O)COC(=O)OCc1ccc(N)cc1, C10H12N2O4**

28
NC(=O)COC(=O)OCc1ccc(N)cc1 C10H12N2O4
O 0.7310 -0.1519 -2.0706
H -1.7158 -1.8171 1.8951
H 0.0310 1.7118 -3.7945
C -0.6459 -1.6517 1.9025
N -2.4113 3.3468 -2.7086
H -1.5056 -2.5733 -0.4551
O -0.6426 4.2994 -3.7635
H -2.7567 2.5644 -2.1864
H -0.5704 -1.3904 4.0296
C -1.1369 3.3738 -3.1514
H 2.0019 -1.4742 -0.1845
C -0.4115 0.0847 -1.7826
C 1.4396 -1.4672 0.7389
H -2.9888 4.1497 -2.8742
H 0.0135 -2.3232 -1.3476
H 0.5785 2.4508 -2.2879
H 1.5515 -1.2515 5.1628
C 0.0625 -1.6814 0.7017
C -0.0040 -1.4142 3.1076
C -0.6513 -1.9163 -0.5901
N 2.0188 -0.9079 4.3412
C 1.3768 -1.2025 3.1404
O -1.0720 1.2026 -2.1094
C 2.0909 -1.2313 1.9406
H 3.0014 -1.1220 4.3554
H 3.1597 -1.0612 1.9518
O -1.2452 -0.6952 -1.1067
C -0.2991 2.1482 -2.8545

Rotational constants (GHz): 1.087, 0.207, 0.199

**CC[C@@](N)(O)C(C)C, C6H15NO**

23
CC[C@@](N)(O)C(C)C C6H15NO
C -0.6613 -0.2014 -0.1669
H 0.5371 2.2428 0.3660
H -0.7986 -0.5339 2.5447
C -0.1117 -0.3211 -1.5888
H 1.2926 -1.4335 -2.7910
H 0.7778 -2.2738 -1.3260
H 1.9234 1.6303 1.2738
H 1.0840 -0.7103 0.9070
H -0.8074 1.2243 2.3089
H 0.1755 0.6702 -1.9380
C 1.0403 -1.3020 -1.7400
C 1.2061 1.3918 0.4886
H -1.8307 -1.7528 -0.3739
C 0.4124 0.1498 0.8733
H -2.3214 0.6768 -0.9580
H 1.7630 1.2596 -0.4378
H -0.9451 -0.6414 -2.2249
H -2.2321 0.7756 0.6714
N -1.6893 0.8151 -0.1802
H 0.6019 0.4400 3.0001
H 1.9345 -0.9495 -1.2281
C -0.1923 0.3243 2.2634
O -1.1589 -1.4810 0.2563

Rotational constants (GHz): 2.413, 1.707, 1.432